A relaxed molecule, calculated positions (Å). Atoms in the order of the SMILES, hydrogens last

**CS(=O)(=O)C[SiH2]CF**

Double bonds: S2=O3, S2=O4

atom x y z
C1 1.804 1.221 -1.623
S2 0.822 1.124 -0.159
O3 0.404 2.452 0.179
O4 1.542 0.338 0.804
C5 -0.602 0.201 -0.631
Si6 -1.562 -0.361 0.900
C7 -0.737 -1.924 1.546
F8 -0.699 -2.857 0.496
H9 2.678 1.812 -1.354
H10 2.101 0.221 -1.924
H11 1.236 1.724 -2.400
H12 -0.274 -0.692 -1.165
H13 -1.207 0.825 -1.287
H14 -1.575 0.687 1.932
H15 -2.933 -0.669 0.454
H16 -1.282 -2.377 2.375
H17 0.288 -1.728 1.858